Effects of one substituent (computed, gas phase, 298.15 K, machine-learned potential, ±0.02 eV):

**Bond dissociation enthalpy**

substituent	molecule	product	bond dissociation enthalpy (eV)
benzyl	CS(=O)(=O)CNCCc1ccccc1	CS(=O)(=O)C[N]CCc1ccccc1 + [H]	4.103
isopropyl	CC(C)CNCS(C)(=O)=O	CC(C)C[N]CS(C)(=O)=O + [H]	4.110
vinyl	C=CCNCS(C)(=O)=O	C=CC[N]CS(C)(=O)=O + [H]	4.172
amino	CS(=O)(=O)CNCN	CS(=O)(=O)C[N]CN + [H]	4.173
aminomethyl	CS(=O)(=O)CNCCN	CS(=O)(=O)C[N]CCN + [H]	4.178
mercapto	CS(=O)(=O)CNCS	CS(=O)(=O)C[N]CS + [H]	4.195
ethynyl	C#CCNCS(C)(=O)=O	C#CC[N]CS(C)(=O)=O + [H]	4.216
dimethylamino	CN(C)CNCS(C)(=O)=O	CN(C)C[N]CS(C)(=O)=O + [H]	4.230
cyano	CS(=O)(=O)CNCC#N	CS(=O)(=O)C[N]CC#N + [H]	4.244
acetamido	CC(=O)NCNCS(C)(=O)=O	CC(=O)NC[N]CS(C)(=O)=O + [H]	4.247
acetyl	CC(=O)CNCS(C)(=O)=O	CC(=O)C[N]CS(C)(=O)=O + [H]	4.322
chloro	CS(=O)(=O)CNCCl	CS(=O)(=O)C[N]CCl + [H]	4.331

substituent	molecule	product	bond dissociation enthalpy (eV)
tert-butyl	CC(=O)CNS(=O)(=O)CC(C)(C)C	CC(=O)[CH]NS(=O)(=O)CC(C)(C)C + [H]	3.556
ethyl	CCCS(=O)(=O)NCC(C)=O	CCCS(=O)(=O)N[CH]C(C)=O + [H]	3.564
mercapto	CC(=O)CNS(=O)(=O)CS	CC(=O)[CH]NS(=O)(=O)CS + [H]	3.611
methylthio	CSCS(=O)(=O)NCC(C)=O	CSCS(=O)(=O)N[CH]C(C)=O + [H]	3.622
methylsulfonyl	CC(=O)CNS(=O)(=O)CS(C)(=O)=O	CC(=O)[CH]NS(=O)(=O)CS(C)(=O)=O + [H]	3.660
carbamoyl	CC(=O)CNS(=O)(=O)CC(N)=O	CC(=O)[CH]NS(=O)(=O)CC(N)=O + [H]	3.662
dimethylamino	CC(=O)CNS(=O)(=O)CN(C)C	CC(=O)[CH]NS(=O)(=O)CN(C)C + [H]	3.668
formyl	CC(=O)CNS(=O)(=O)CC=O	CC(=O)[CH]NS(=O)(=O)CC=O + [H]	3.670
cyano	CC(=O)CNS(=O)(=O)CC#N	CC(=O)[CH]NS(=O)(=O)CC#N + [H]	3.676
acetyl	CC(=O)CNS(=O)(=O)CC(C)=O	CC(=O)[CH]NS(=O)(=O)CC(C)=O + [H]	3.683
carboxy	CC(=O)CNS(=O)(=O)CC(=O)O	CC(=O)[CH]NS(=O)(=O)CC(=O)O + [H]	3.704
nitro	CC(=O)CNS(=O)(=O)C[N+](=O)[O-]	CC(=O)[CH]NS(=O)(=O)C[N+](=O)[O-] + [H]	3.732

**Proton affinity**

substituent	molecule	product	proton affinity (eV)
chloro	O=CN(CCl)CCC(=O)O	O=C(O)CCN(C=[OH+])CCl	8.966
difluoromethyl	O=CN(CCC(=O)O)CC(F)F	O=C(O)CCN(C=[OH+])CC(F)F	9.166
trifluoromethyl	O=CN(CCC(=O)O)CC(F)(F)F	O=C(O)CCN(C=[OH+])CC(F)(F)F	9.254
H	CN(C=O)CCC(=O)O	CN(C=[OH+])CCC(=O)O	9.338
methoxycarbonyl	COC(=O)CN(C=O)CCC(=O)O	COC(=O)CN(C=[OH+])CCC(=O)O	9.343
silyl	O=CN(C[SiH3])CCC(=O)O	O=C(O)CCN(C=[OH+])C[SiH3]	9.441
4-chlorophenyl	O=CN(CCC(=O)O)Cc1ccc(Cl)cc1	O=C(O)CCN(C=[OH+])Cc1ccc(Cl)cc1	9.560
tert-butyl	CC(C)(C)CN(C=O)CCC(=O)O	CC(C)(C)CN(C=[OH+])CCC(=O)O	9.614
dimethylphosphino	CP(C)CN(C=O)CCC(=O)O	CP(C)CN(C=[OH+])CCC(=O)O	9.633